Effects of one substituent (computed, gas phase, 298.15 K, from a machine-learned potential, ±0.6 kcal/mol):

Bond dissociation enthalpy:

substituent	molecule	product	bond dissociation enthalpy (kcal/mol)
dimethylamino	CN(C)c1cc(C2CC2)ccn1	CN(C)c1[c]c(C2CC2)ccn1 + [H]	110.7
tert-butyl	CC(C)(C)c1cc(C2CC2)ccn1	CC(C)(C)c1[c]c(C2CC2)ccn1 + [H]	111.0
phenyl	c1ccc(-c2cc(C3CC3)ccn2)cc1	[c]1c(C2CC2)ccnc1-c1ccccc1 + [H]	111.1
ethyl	CCc1cc(C2CC2)ccn1	CCc1[c]c(C2CC2)ccn1 + [H]	112.1
vinyl	C=Cc1cc(C2CC2)ccn1	C=Cc1[c]c(C2CC2)ccn1 + [H]	112.4
benzyl	c1ccc(Cc2cc(C3CC3)ccn2)cc1	[c]1c(C2CC2)ccnc1Cc1ccccc1 + [H]	112.5
amino	Nc1cc(C2CC2)ccn1	Nc1[c]c(C2CC2)ccn1 + [H]	112.5
hydroxymethyl	OCc1cc(C2CC2)ccn1	OCc1[c]c(C2CC2)ccn1 + [H]	112.7
acetoxy	CC(=O)Oc1cc(C2CC2)ccn1	CC(=O)Oc1[c]c(C2CC2)ccn1 + [H]	113.0
mercapto	Sc1cc(C2CC2)ccn1	Sc1[c]c(C2CC2)ccn1 + [H]	113.0
acetamido	CC(=O)Nc1cc(C2CC2)ccn1	CC(=O)Nc1[c]c(C2CC2)ccn1 + [H]	113.3
trifluoromethyl	FC(F)(F)c1cc(C2CC2)ccn1	FC(F)(F)c1[c]c(C2CC2)ccn1 + [H]	113.6
chloro	Clc1cc(C2CC2)ccn1	Clc1[c]c(C2CC2)ccn1 + [H]	113.9
cyano	N#Cc1cc(C2CC2)ccn1	N#Cc1[c]c(C2CC2)ccn1 + [H]	114.0
methoxycarbonyl	COC(=O)c1cc(C2CC2)ccn1	COC(=O)c1[c]c(C2CC2)ccn1 + [H]	114.2
acetyl	CC(=O)c1cc(C2CC2)ccn1	CC(=O)c1[c]c(C2CC2)ccn1 + [H]	114.4
formyl	O=Cc1cc(C2CC2)ccn1	O=Cc1[c]c(C2CC2)ccn1 + [H]	114.5
nitro	O=[N+]([O-])c1cc(C2CC2)ccn1	O=[N+]([O-])c1[c]c(C2CC2)ccn1 + [H]	114.6
carbamoyl	NC(=O)c1cc(C2CC2)ccn1	NC(=O)c1[c]c(C2CC2)ccn1 + [H]	114.9
methylsulfonyl	CS(=O)(=O)c1cc(C2CC2)ccn1	CS(=O)(=O)c1[c]c(C2CC2)ccn1 + [H]	115.1

Hydrolysis of the C(=O)-N bond with O:

substituent	molecule	product	reaction enthalpy (kcal/mol)
chloro	CN(CCl)C(=O)CO	CNCCl + O=C(O)CO	3.3
nitro	CN(C[N+](=O)[O-])C(=O)CO	CNC[N+](=O)[O-] + O=C(O)CO	3.3
fluoro	CN(CF)C(=O)CO	CNCF + O=C(O)CO	3.5
acetoxy	CC(=O)OCN(C)C(=O)CO	CNCOC(C)=O + O=C(O)CO	3.8
cyano	CN(CC#N)C(=O)CO	CNCC#N + O=C(O)CO	4.8
trifluoromethyl	CN(CC(F)(F)F)C(=O)CO	CNCC(F)(F)F + O=C(O)CO	6.1
hydroxymethyl	CN(CCO)C(=O)CO	CNCCO + O=C(O)CO	7.2
carboxy	CN(CC(=O)O)C(=O)CO	CNCC(=O)O + O=C(O)CO	7.3
methoxycarbonyl	COC(=O)CN(C)C(=O)CO	CNCC(=O)OC + O=C(O)CO	7.4
formyl	CN(CC=O)C(=O)CO	CNCC=O + O=C(O)CO	7.4
hydroxy	CN(CO)C(=O)CO	CNCO + O=C(O)CO	7.7
amino	CN(CN)C(=O)CO	CNCN + O=C(O)CO	7.9
cyclopropyl	CN(CC1CC1)C(=O)CO	CNCC1CC1 + O=C(O)CO	8.2
tert-butyl	CN(CC(C)(C)C)C(=O)CO	CNCC(C)(C)C + O=C(O)CO	8.2
dimethylamino	CN(C)CN(C)C(=O)CO	CNCN(C)C + O=C(O)CO	8.2
vinyl	C=CCN(C)C(=O)CO	C=CCNC + O=C(O)CO	8.4
aminomethyl	CN(CCN)C(=O)CO	CNCCN + O=C(O)CO	8.5
ethyl	CCCN(C)C(=O)CO	CCCNC + O=C(O)CO	8.6
phenyl	CN(Cc1ccccc1)C(=O)CO	CNCc1ccccc1 + O=C(O)CO	8.7
isopropyl	CC(C)CN(C)C(=O)CO	CNCC(C)C + O=C(O)CO	8.9

Proton affinity:

substituent	molecule	product	proton affinity (kcal/mol)
difluoromethyl	C[Si](C)(C)NC(=O)NC(F)F	C[Si](C)(C)NC(=[OH+])NC(F)F	209.8
chloro	C[Si](C)(C)NC(=O)NCl	C[Si](C)(C)NC(=[OH+])NCl	210.5
ethynyl	C#CNC(=O)N[Si](C)(C)C	C#CNC(=[OH+])N[Si](C)(C)C	212.2
carboxy	C[Si](C)(C)NC(=O)NC(=O)O	C[Si](C)(C)NC(=[OH+])NC(=O)O	214.0
4-nitrophenyl	C[Si](C)(C)NC(=O)Nc1ccc([N+](=O)[O-])cc1	C[Si](C)(C)NC(=[OH+])Nc1ccc([N+](=O)[O-])cc1	214.0
H	C[Si](C)(C)NC(N)=O	C[Si](C)(C)NC(N)=[OH+]	216.5
silyl	C[Si](C)(C)NC(=O)N[SiH3]	C[Si](C)(C)NC(=[OH+])N[SiH3]	217.1
methylthio	CSNC(=O)N[Si](C)(C)C	CSNC(=[OH+])N[Si](C)(C)C	217.5
hydroxymethyl	C[Si](C)(C)NC(=O)NCO	C[Si](C)(C)NC(=[OH+])NCO	219.1
4-fluorophenyl	C[Si](C)(C)NC(=O)Nc1ccc(F)cc1	C[Si](C)(C)NC(=[OH+])Nc1ccc(F)cc1	220.6
acetamido	CC(=O)NNC(=O)N[Si](C)(C)C	CC(=O)NNC(=[OH+])N[Si](C)(C)C	220.8
amino	C[Si](C)(C)NC(=O)NN	C[Si](C)(C)NC(=[OH+])NN	223.0
4-methoxyphenyl	COc1ccc(NC(=O)N[Si](C)(C)C)cc1	COc1ccc(NC(=[OH+])N[Si](C)(C)C)cc1	225.5
aminomethyl	C[Si](C)(C)NC(=O)NCN	C[Si](C)(C)NC(=[OH+])NCN	228.9